Computed heats of reaction (gas phase, 298.15 K, machine-learned potential, ±3 kJ/mol)

reaction: type | ΔH (kJ/mol) | ΔG (kJ/mol)
- CC(=O)CS(=O)(=O)NCNC(C)=O + hydroxylamine (NO) → CC(=O)NCNS(=O)(=O)CC(C)=NO + water (O): oxime formation | -46.2 | -42.4
- CC(=O)CS(=O)(=O)NCNC(C)=O + water (O) → CC(=O)CS(=O)(=O)NCN + acetic acid (CC(=O)O): hydrolysis of the C(=O)-N bond | 27.8 | 19.5
- CC(=O)CS(=O)(=O)NCNC(C)=O + hydrogen cyanide (C#N) → CC(=O)NCNS(=O)(=O)CC(C)(O)C#N: addition of hydrogen cyanide to the carbonyl group | -28.1 | 19.5
- CC(=O)CS(=O)(=O)NCNC(C)=O + water (O) → CC(=O)NCNS(=O)(=O)CC(C)(O)O: hydration of the carbonyl group | -28.1 | 21.5
- CC(=O)CS(=O)(=O)NCNC(C)=O + methylamine (CN) → CN=C(C)CS(=O)(=O)NCNC(C)=O + water (O): imine formation with methylamine | 1.4 | 1.0
- CC(=O)CS(=O)(=O)NCNC(C)=O + chlorine (ClCl) → CC(=O)CS(=O)(=O)NC(Cl)NC(C)=O + hydrogen chloride (Cl): chlorination of a saturated carbon | -111.8 | -110.8
- CC(=O)CS(=O)(=O)NCNC(C)=O + methanol (CO) → COC(C)(O)CS(=O)(=O)NCNC(C)=O: addition of methanol to the carbonyl group | -16.8 | 38.2
- CC(=O)CS(=O)(=O)NCNC(C)=O + hydrogen ([H][H]) → CC(=O)NCNS(=O)(=O)CC(C)O: hydrogenation of the C=O bond | -69.6 | -32.5